# Computed reaction energies (isolated molecules, 298.15 K, from a machine-learned potential, ±0.7 kcal/mol)

reaction	type	heat of reaction (kcal/mol)	Gibbs energy of reaction (kcal/mol)	log10 K
C=Cc1cc(NC(C)=O)cc(C2CC2)n1 + chlorine, ClCl = C=Cc1cc(NC(=O)CCl)cc(C2CC2)n1 + hydrogen chloride, Cl	chlorination of a saturated carbon	-27.3	-25.8	18.9
C=Cc1cc(NC(C)=O)cc(C2CC2)n1 + bromine, BrBr = CC(=O)Nc1cc(C(Br)CBr)nc(C2CC2)c1	addition of bromine to the C=C bond	-25.8	-13.7	10.1
C=Cc1cc(NC(C)=O)cc(C2CC2)n1 + hydrogen chloride, Cl = CC(=O)Nc1cc(CCCl)nc(C2CC2)c1	addition of hydrogen chloride to the C=C bond	-14.2	-3.1	2.3
C=Cc1cc(NC(C)=O)cc(C2CC2)n1 + nitric acid, O[N+](=O)[O-] = C=Cc1cc(NC(C)=O)c([N+](=O)[O-])c(C2CC2)n1 + water, O	nitration of the aromatic ring with nitric acid	-25.1	-23.1	16.9
C=Cc1cc(NC(C)=O)cc(C2CC2)n1 + chlorine, ClCl = C=Cc1cc(NC(C)=O)cc(C2(Cl)CC2)n1 + hydrogen chloride, Cl	chlorination of a saturated carbon	-29.4	-28.2	20.7
C=Cc1cc(NC(C)=O)cc(C2CC2)n1 + water, O = CC(=O)Nc1cc(CCO)nc(C2CC2)c1	addition of water to the C=C bond	-10.1	1.8	-1.3
C=Cc1cc(NC(C)=O)cc(C2CC2)n1 + chlorine, ClCl = C=Cc1cc(NC(C)=O)c(Cl)c(C2CC2)n1 + hydrogen chloride, Cl	chlorination of the aromatic ring	-29.9	-28.9	21.2
C=Cc1cc(NC(C)=O)cc(C2CC2)n1 + chlorine, ClCl = C=Cc1nc(C2CC2)cc(NC(C)=O)c1Cl + hydrogen chloride, Cl	chlorination of the aromatic ring	-29.7	-28.7	21.1
C=Cc1cc(O)cc(O)n1 + chlorine, ClCl = C=Cc1cc(O)c(Cl)c(O)n1 + hydrogen chloride, Cl	chlorination of the aromatic ring	-28.3	-27.6	20.2
C=Cc1cc(O)cc(O)n1 + hydrogen chloride, Cl = CC(Cl)c1cc(O)cc(O)n1	addition of hydrogen chloride to the C=C bond	-13.9	-3.1	2.3
C=Cc1cc(O)cc(O)n1 + 1,3-butadiene, C=CC=C = Oc1cc(O)nc(C2CC=CCC2)c1	Diels-Alder reaction with 1,3-butadiene	-37.9	-23.2	17.0
C=Cc1cc(O)cc(O)n1 + hydrogen bromide, Br = CC(Br)c1cc(O)cc(O)n1	addition of hydrogen bromide to the C=C bond	-15.8	-5.0	3.6
C=Cc1cc(O)cc(O)n1 + water, O = CC(O)c1cc(O)cc(O)n1	addition of water to the C=C bond	-10.6	0.7	-0.5
C=Cc1cc(O)cc(O)n1 + hydrogen chloride, Cl = Oc1cc(O)nc(CCCl)c1	addition of hydrogen chloride to the C=C bond	-13.0	-2.4	1.8
C=Cc1cc(O)cc(O)n1 + hydrogen, [H][H] = CCc1cc(O)cc(O)n1	hydrogenation of the C=C bond	-28.3	-20.0	14.6
C=Cc1cc(O)nc(SC)c1 + chlorine, ClCl = C=Cc1cc(SC)nc(O)c1Cl + hydrogen chloride, Cl	chlorination of the aromatic ring	-26.0	-25.3	18.5
C=Cc1cc(O)nc(SC)c1 + methane, C = ethylene, C=C + CSc1cc(C)cc(O)n1	exchange of groups with methane	6.2	4.7	-3.5
C=Cc1cc(O)nc(SC)c1 + water, O = CSc1cc(CCO)cc(O)n1	addition of water to the C=C bond	-7.8	3.6	-2.6
C=Cc1cc(O)nc(SC)c1 + chlorine, ClCl = C=Cc1cc(O)nc(SC)c1Cl + hydrogen chloride, Cl	chlorination of the aromatic ring	-27.4	-26.4	19.3
C=Cc1cc(O)nc(SC)c1 + hydrogen bromide, Br = CSc1cc(C(C)Br)cc(O)n1	addition of hydrogen bromide to the C=C bond	-15.9	-4.8	3.5
C=Cc1cc(O)nc(SC)c1 + hydrogen peroxide, OO = C=Cc1cc(O)nc(S(C)=O)c1 + water, O	oxidation of the sulfur atom with hydrogen peroxide	-49.5	-47.8	35.1
C=Cc1cc(O)nc(SC)c1 + chlorine, ClCl = C=Cc1cc(O)nc(SCCl)c1 + hydrogen chloride, Cl	chlorination of a saturated carbon	-26.2	-25.2	18.5
C=Cc1cc(O)nc(SC)c1 + hydrogen chloride, Cl = CSc1cc(CCCl)cc(O)n1	addition of hydrogen chloride to the C=C bond	-13.0	-2.4	1.8